Bonds broken and formed (computed, isolated molecules, 298.15 K, bond dissociation enthalpies in kJ/mol, ±2 kJ/mol)

C[N+]([O-])=C[N+](=O)[O-] + CCl (chloromethane) -> C (methane) + O=[N+]([O-])C=[N+]([O-])CCl
Broken: H-C in C[N+]([O-])=C[N+](=O)[O-] 405.1, C-Cl in CCl (chloromethane) 349.7
Formed: H-C in C (methane) 438.0, C-Cl in O=[N+]([O-])C=[N+]([O-])CCl 309.0
ΔH = 754.8 - 747.0 = 7.8 kJ/mol